# Bonds broken and formed, computed (gas phase, 298.15 K, bond dissociation enthalpies in kcal/mol, machine-learned potential, ±0.5 kcal/mol)

NCCCc1cccs1 + OO → OCc1cccs1 + NCCO: ΔH -49.7 kcal/mol
  broken: C-C in NCCCc1cccs1 75.7, O-O in OO 50.1
  formed: C-O in OCc1cccs1 78.8, C-O in NCCO 96.7

NCCCl + ClCl → Cl + NCC(Cl)Cl: ΔH -28.1 kcal/mol
  broken: H-C in NCCCl 98.1, Cl-Cl in ClCl 57.8
  formed: H-Cl in Cl 103.0, C-Cl in NCC(Cl)Cl 81.0

NCCO + Cl → NCl + CCO: ΔH 27.9 kcal/mol
  broken: N-C in NCCO 88.1, Cl-H in Cl 103.0
  formed: N-Cl in NCl 61.3, C-H in CCO 101.9

NCCS + OO → NO + OCCS: ΔH -22.8 kcal/mol
  broken: N-C in NCCS 85.6, O-O in OO 50.1
  formed: N-O in NO 63.6, C-O in OCCS 94.9

Nc1ccc(CCC(=O)O)cc1 + OO → Nc1ccc(CC(O)C(=O)O)cc1 + O: ΔH -64.6 kcal/mol
  broken: C-H in Nc1ccc(CCC(=O)O)cc1 93.9, O-O in OO 50.1
  formed: C-O in Nc1ccc(CC(O)C(=O)O)cc1 90.0, H-O in O 118.6

Nc1ccc(CCF)cc1 + O → OCF + Cc1ccc(N)cc1: ΔH 6.4 kcal/mol
  broken: C-C in Nc1ccc(CCF)cc1 79.2, O-H in O 118.6
  formed: C-O in OCF 103.1, C-H in Cc1ccc(N)cc1 88.3